# Calculated geometry (isolated molecules, Å, at the energy minimum)

24
C6H13NO3S
H 3.3524 -1.7196 -0.3135
O 1.1283 0.6553 -0.2231
C -1.2539 0.2484 -2.1526
H -1.3780 -0.8115 -1.9367
H 3.6372 -0.0666 -0.8948
H -1.7404 0.4917 -3.0940
H -0.6122 -1.3153 0.1758
H 2.3679 -1.0302 -1.6357
H -0.2049 0.5280 -2.1793
N -1.0614 -1.0593 2.2580
H -0.0671 -1.0162 2.4469
H -2.3080 -1.1020 0.5952
S -2.1014 1.2283 -0.9070
H 0.1586 2.3469 0.3121
H -1.3621 -1.9983 2.4796
C -1.2948 -0.7804 0.8462
C 0.1987 1.3161 0.6562
O 1.8541 -0.6450 1.4673
C 2.8797 -0.8237 -0.6991
H 0.5762 1.2681 1.6748
H -1.7720 1.2180 1.3736
C 1.9147 -0.2906 0.3159
C -1.1920 0.7170 0.5934
O -1.7195 2.6407 -1.1592
SMILES: CC(=O)OC[C@H](CN)[S@](C)=O

24
C6H13NO3S
O -0.3423 1.6963 -0.4627
H -1.3243 -2.6542 0.5727
H 2.0072 0.9400 0.5621
S 0.5931 -2.1950 -0.7511
H 2.6397 -0.2323 -0.5912
C 0.5836 -0.5065 -0.0670
C -1.1469 -2.5551 -0.4969
H -0.8939 0.0385 -1.5713
O 0.8180 -2.0535 -2.2138
H -2.7710 3.0662 1.2327
O -2.2515 0.7520 0.2570
H -1.0486 3.1719 1.6551
H 0.7219 0.6916 -1.8556
H -1.3350 -3.5011 -0.9982
H -1.7713 -1.7689 -0.9136
H 3.3572 -0.5283 1.7761
C -1.7603 3.0353 0.8426
C 2.0084 -0.1182 0.2991
H 2.6090 -1.8484 1.2041
C -0.0096 0.4470 -1.0922
N 2.4649 -0.8791 1.4570
H -0.0308 -0.5388 0.8336
C -1.5162 1.7054 0.1974
H -1.6014 3.8352 0.1241
SMILES: CC(=O)OC[C@H](CN)[S@@](C)=O

22
C5H13NO2Si
H -2.1871 2.0237 2.1277
O -1.3102 0.3319 0.4344
H 2.4565 0.6656 -2.2361
H 0.9696 1.2341 -1.9229
H 0.4869 -1.5460 2.0470
C -1.1612 2.2107 1.8214
H -0.5065 1.7329 2.5485
C 0.1912 -1.2256 -0.7029
H 1.2730 -3.3424 0.6744
C -1.0820 -0.3991 -0.7911
C -0.9069 1.6115 0.4712
H 1.5450 0.2531 0.0991
C 1.4649 -0.3809 -0.7931
H 2.3252 -1.0521 -0.7764
O -0.4003 2.1902 -0.4585
H -1.9527 -1.0426 -0.8920
Si 0.2099 -2.3273 0.8248
H -1.0520 0.3005 -1.6230
N 1.5071 0.3833 -2.0369
H -1.0923 -3.0092 0.9724
H 0.1806 -1.8871 -1.5761
H -0.9587 3.2748 1.7879
SMILES: CC(=O)OC[C@H]([SiH3])CN

36
C13H21NO
C 1.0154 1.5830 -1.7593
C 0.6388 0.1587 0.7400
H -0.9259 -0.3647 -1.8942
H 2.4963 -0.2214 -0.1199
C -2.9801 0.2244 1.0850
H 0.0971 1.8596 -1.2419
H 0.2962 -2.2815 -0.2103
O -0.7440 -0.0644 0.4849
H -4.3846 1.7961 3.7422
C 1.4587 -0.4824 -0.3671
H 0.0894 -1.6431 -2.5684
H -1.9955 2.1758 4.2592
H -0.1413 -0.1474 -3.4647
H 0.9550 1.9713 -2.7769
C -3.6176 1.4182 3.0825
H 1.8552 2.0749 -1.2641
C 1.3487 -2.0054 -0.2698
H 3.0127 -2.4297 0.8411
C -2.2782 1.6303 3.3697
H 3.3232 0.2542 -2.2467
H 1.7777 -3.4409 1.1294
H -5.0021 0.5353 1.6945
C 1.2045 0.0666 -1.7960
H 2.2852 0.1429 -3.6697
C -3.9622 0.7093 1.9321
C 2.4359 -0.2315 -2.6564
H -0.2414 1.3221 2.7742
H 2.6357 -1.3008 -2.7270
H 0.9164 -0.3030 1.6898
H 1.7537 -2.4663 -1.1749
C -0.0210 -0.5637 -2.4630
C -1.6320 0.4435 1.3792
H -3.2310 -0.3272 0.1900
H 0.8301 1.2322 0.7986
C -1.2767 1.1480 2.5267
N 2.0077 -2.4731 0.9512
SMILES: CC(C)(C)[C@H](CN)COc1ccccc1

29
C7H18BNO2
O -1.0662 2.6598 -1.0003
H 0.8151 1.1495 1.8259
H 3.7056 -0.4818 0.1260
O -3.1338 1.6057 -0.6538
C 0.4384 0.1432 -0.7725
H 2.1237 -1.6214 1.7101
H 1.2419 -2.2880 0.3341
H 2.5499 0.8558 1.8827
H -2.9493 -1.0659 1.1975
H -3.4867 0.7467 -0.3541
B -1.7770 1.5484 -0.6411
C 1.3092 -1.4326 1.0090
N -3.0842 -1.0111 0.1951
H -1.9754 -1.1008 -1.5581
H -1.6573 3.3869 -1.2087
H 2.8075 -1.1139 -1.2573
H 1.8763 1.9574 0.6738
H -0.9112 0.3192 0.8999
H 3.0898 0.6231 -1.1065
H 0.3848 -1.3793 1.5862
H 0.4534 -0.6464 -1.5324
C -1.7799 -1.0343 -0.4859
C -0.9866 0.2434 -0.1946
H 0.6919 1.0693 -1.2903
C 1.7065 1.0235 1.2110
H -3.6369 -1.8159 -0.0678
C 1.5650 -0.1424 0.2338
H -1.1838 -1.9105 -0.2141
C 2.8695 -0.2874 -0.5475
SMILES: CC(C)(C)C[C@H](CN)B(O)O

37
C11H25N
H 0.1514 0.7753 1.5191
H 2.0160 -3.3340 0.2198
H 1.3202 1.8477 -1.0899
C -1.2420 2.9878 0.9225
H 0.4049 -3.3378 -0.4836
H -1.0233 1.2343 -2.0472
N -0.9474 -1.6130 -2.2561
C 0.3123 -1.9807 1.8696
C 0.8101 2.5076 -0.3881
H -0.6718 3.0558 1.8507
C 2.2478 -0.7690 0.8680
H -2.0621 -0.5767 -0.8720
C -0.5021 0.6362 0.6556
H 1.7112 -2.4131 -1.2514
H -1.2948 3.9857 0.4844
H -2.2568 2.6731 1.1711
H 2.7352 -0.4488 -0.0546
C -1.2100 -1.2533 -0.8600
H 2.9306 -1.4355 1.3972
H 1.4237 2.5853 0.5114
H -1.4861 0.3860 1.0667
H 0.1267 -1.1589 2.5602
C 0.9355 -1.4933 0.5608
H 0.7544 3.4968 -0.8451
H -0.6327 -2.4968 1.6969
C -1.4282 1.9442 -1.3255
H -0.2507 -2.3424 -2.3137
C 1.2800 -2.7144 -0.2945
H -1.7870 -1.9850 -2.6805
C -0.5921 2.0028 -0.0480
H -2.4587 1.6582 -1.1066
H 2.0967 0.1118 1.4911
C -0.0132 -0.5372 -0.2115
H 0.5744 -0.1352 -1.0425
H -1.4521 2.9285 -1.7963
H 0.9860 -2.6831 2.3628
H -1.5061 -2.1088 -0.2402
SMILES: CC(C)(C)C[C@H](CN)C(C)(C)C